Enthalpies of homolysis of CC(=O)c1cccc2cc(CN)[nH]c12 (computed, isolated molecules, 298.15 K, ±2 kJ/mol)

| bond | radicals formed | enthalpy of homolysis (kJ/mol) |
| --- | --- | --- |
| C-N | [CH2]c1cc2cccc(C(C)=O)c2[nH]1 + [NH2] | 297.3 |
| C-H | CC(=O)c1cccc2cc([CH]N)[nH]c12 + [H] | 335.4 |
| C-C | [CH3] + NCc1cc2cccc([C]=O)c2[nH]1 | 359.4 |
| C-H | [CH2]C(=O)c1cccc2cc(CN)[nH]c12 + [H] | 404.3 |
| N-H | CC(=O)c1cccc2c1[N]C(CN)=C2 + [H] | 408.1 |
| N-H | CC(=O)c1cccc2cc(C[NH])[nH]c12 + [H] | 421.8 |
| C-C | C[C]=O + NCc1cc2ccc[c]c2[nH]1 | 433.0 |
| C-C | CC(=O)c1cccc2c[c][nH]c12 + [CH2]N | 435.1 |
| C-H | CC(=O)c1[c]ccc2cc(CN)[nH]c12 + [H] | 469.6 |
| C-H | CC(=O)c1cc[c]c2cc(CN)[nH]c12 + [H] | 471.8 |
| C-H | CC(=O)c1c[c]cc2cc(CN)[nH]c12 + [H] | 473.5 |
| C-H | CC(=O)c1cccc2[c]c(CN)[nH]c12 + [H] | 501.9 |